# Computed electron affinities of radicals (isolated molecules, 298.15 K, machine-learned potential, ±2 kJ/mol)

radical	anion	electron affinity (kJ/mol)
CCCC([NH])CCN	CCCC([NH-])CCN	102
CCCC(N)CC[NH]	CCCC(N)CC[NH-]	107
CC(=O)[C]1CC(S)CO1	CC(=O)[C-]1CC(S)CO1	126
O=C1CCC[C]1C1CC1	O=C1CCC[C-]1C1CC1	143
[S]N1CCOCC1	[S-]N1CCOCC1	143
O=C1[CH]CCC1C1CC1	O=C1[CH-]CCC1C1CC1	171
CSc1cc2ccc([NH])cc2o1	CSc1cc2ccc([NH-])cc2o1	178
CC(C)(C[O])c1ccccc1	CC(C)(C[O-])c1ccccc1	207
CC(=O)CC(=O)[CH]S	CC(=O)CC(=O)[CH-]S	209
[CH2]C(=O)C1CC(S)CO1	[CH2-]C(=O)C1CC(S)CO1	213
CC(Cl)C1CCOC[C](S(C)(=O)=O)C1	CC(Cl)C1CCOC[C-](S(C)(=O)=O)C1	214
C#CC1[CH]C(=O)N(C(N)=O)CC1	C#CC1[CH-]C(=O)N(C(N)=O)CC1	224
[CH2]S(=O)(=O)C1COCCC(C(C)Cl)C1	[CH2-]S(=O)(=O)C1COCCC(C(C)Cl)C1	246
CC(=O)C1CC([S])CO1	CC(=O)C1CC([S-])CO1	250
[CH2]C(=O)c1cnc([N+](=O)[O-])cn1	[CH2-]C(=O)c1cnc([N+](=O)[O-])cn1	268
CC(=O)CC(=O)C[S]	CC(=O)CC(=O)C[S-]	273
C#CC1CCN(C([NH])=O)C(=O)C1	C#CC1CCN(C([NH-])=O)C(=O)C1	287
CC(=O)[CH]C(=O)CS	CC(=O)[CH-]C(=O)CS	301
[C]#CCC=CC(=C)c1ccc(C#N)cc1	[C-]#CCC=CC(=C)c1ccc(C#N)cc1	316
[C]#CC1CCN(C(N)=O)C(=O)C1	[C-]#CC1CCN(C(N)=O)C(=O)C1	325